**Geometry, computed (gas phase, Å, at the energy minimum)**

O=C(N[C@H]1CCCCCCO1)c1cnc2c(n1)CCC2, C15H21N3O2

Rotational constants (GHz): 0.943, 0.134, 0.127

41
O=C(N[C@H]1CCCCCCO1)c1cnc2c(n1)CCC2
N -2.0048 3.4168 2.4904
C -1.1949 4.6040 -0.8712
C 0.7903 -4.3190 -1.6201
H 3.8251 -3.6407 0.0360
H 0.1610 -4.3530 0.4615
H -1.6714 1.5323 3.3092
H 0.5143 -5.2590 -2.1013
H -1.1300 -4.5921 -0.6803
N -0.0053 -0.2367 0.1300
H -1.9235 6.6773 -0.7127
H -0.4635 6.3281 0.2041
H 3.3343 -1.8773 -1.6010
C 0.4787 -1.5910 -0.0403
C -2.2369 5.5407 1.1488
H 3.1387 -1.3027 0.0606
C -0.9834 1.6175 1.2858
H -2.0341 6.1741 2.0093
H -1.4208 -2.4371 0.3591
C -0.5277 0.1879 1.2935
C 2.7814 -3.4134 -0.1949
H 0.7165 -3.5471 -2.3849
H 2.8883 -4.4879 -2.0526
C 2.7343 -1.9820 -0.6975
O -0.6377 -0.5131 2.2910
H -2.0017 4.4100 -1.5821
H 0.0349 0.4053 -0.6456
C -1.2397 3.5817 0.2258
H 2.3619 -5.4378 -0.6827
N -0.8174 2.3299 0.1593
C -1.8291 4.1161 1.3788
H -3.3118 5.5806 0.9563
O 1.4306 -1.5607 -1.0760
C 2.2493 -4.4642 -1.1660
H 2.2486 -3.4850 0.7554
H -0.2577 4.5817 -1.4228
C -1.4270 5.9240 -0.1065
C -0.2230 -4.0127 -0.5045
H 0.9251 -1.8843 0.9121
C -1.5648 2.1510 2.4306
C -0.6442 -2.5465 -0.4000
H -1.0626 -2.2154 -1.3543

O=C(N[C@H]1CCCCCCS1)[C@]12CCN[C@H]1C[C@@H]1CCCCC[C@@H]12, C20H34N2OS

Rotational constants (GHz): 0.452, 0.117, 0.101

58
O=C(N[C@H]1CCCCCCS1)[C@]12CCN[C@H]1C[C@@H]1CCCCC[C@@H]12
H 2.7426 -5.1259 -1.1351
H -0.6480 4.4789 -2.7724
H 0.7640 -4.9300 2.3376
C -1.1315 1.7980 -3.5207
H 1.0593 -3.4678 -1.6667
H -2.1625 5.1320 -3.3539
C 0.9114 -4.1259 -0.8104
C -1.4578 1.3837 1.0901
H 2.0436 -1.5322 2.8734
H -0.9066 0.2631 -2.0604
H 1.7073 1.7239 1.3022
C 2.4510 -3.6150 2.6070
H 0.3028 2.5601 -1.5467
C 1.0456 -2.0423 1.0769
N 0.4401 -0.7380 1.0990
H 2.1731 -5.7076 3.0155
H 1.8766 -1.9922 0.3745
H 0.3026 -4.9708 -1.1366
C 1.5193 -2.4075 2.4790
C 0.0420 2.5772 2.3994
C -1.8902 3.0769 -3.8647
H -0.0612 1.9548 -3.6821
C -0.5887 2.1501 -1.0679
H -0.4332 3.5636 2.3458
H -0.8479 4.0105 -0.0430
C -2.3662 4.0007 -1.5395
H 3.2693 -5.9546 0.9894
H -1.9938 0.4403 0.9844
H 1.0878 3.2005 0.5824
C 2.2596 -4.6128 -0.2988
H -2.5990 3.2355 1.3846
C -1.7097 4.2487 -2.8997
C -0.1758 1.4298 0.2239
H -1.5951 3.3910 -4.8686
H -3.2415 2.1761 0.1427
C 0.4933 0.0801 0.0175
H 3.3533 -3.4387 2.0150
O 1.0949 -0.2192 -1.0038
H 2.8973 -3.7536 -0.0846
C 1.8476 -4.9868 2.2630
H -3.2855 3.4313 -1.7055
H -0.0243 -0.3959 1.9316
C -1.4959 3.2685 -0.5195
N -0.9421 1.4919 2.4562
H 0.6404 -2.5639 3.1120
H -2.9603 2.8523 -3.9165
C -2.3158 2.5610 0.5739
H -1.4353 1.0234 -4.2281
H 2.7834 -3.6310 3.6460
H -2.3785 1.1970 -1.8554
S -0.1405 -3.2604 0.3849
H -1.6805 1.6845 3.1215
H 1.6149 -6.4185 0.6729
C -1.3129 1.2710 -2.0968
C 2.2539 -5.5603 0.8975
C 0.7983 2.2871 1.0986
H 0.6841 2.5577 3.2779
H -2.6792 4.9498 -1.0988

O=C(N[C@H]1CCCCCCS1)[C@]12CCN[C@@H]1C[C@@H]1CCCCC[C@@H]12, C20H34N2OS

Rotational constants (GHz): 0.343, 0.154, 0.126

58
O=C(N[C@H]1CCCCCCS1)[C@]12CCN[C@@H]1C[C@@H]1CCCCC[C@@H]12
C -2.2703 3.5324 -2.0991
H -4.2101 -0.1445 -0.3869
C 0.0948 -3.0808 0.0295
S -2.2104 0.4349 -1.4122
C 2.0865 -0.2539 0.3413
H 0.1787 -5.0258 2.9380
C -3.5472 0.7059 -0.2227
H -0.2985 -3.3571 -0.9525
H 2.0899 -1.2668 3.0636
H -2.4550 4.9608 -0.5024
H -0.2881 3.6493 -1.2432
C 2.6021 -0.6352 -1.0428
C 0.0119 -4.3104 0.9330
H -2.0818 4.3053 -2.8473
H 3.5752 -1.1173 -0.8643
C -3.0623 4.1772 -0.9643
H 2.1659 -3.4394 -0.2652
H -5.2312 1.8674 0.2966
H -4.7052 2.1333 -1.3495
C 1.6474 -1.7237 -1.4867
C -0.9885 1.6792 -0.8387
H 0.9561 1.0924 -1.5414
H -2.8126 2.9869 0.8371
H 0.4879 -1.4702 2.4172
H 2.7704 1.5213 1.4666
H -1.2886 1.9284 0.1745
H -2.8801 2.7733 -2.5914
C 1.5176 -2.5636 -0.1766
H 2.3657 -3.8580 2.4000
N 0.3166 1.0868 -0.7514
H -0.9636 -4.7824 0.7954
H 2.8791 2.4991 -0.6987
C 1.4984 -1.8639 2.3647
H 2.0130 -2.3241 -2.3189
C 3.1132 0.8244 0.7046
C 1.4959 -3.3301 2.8066
H -3.1200 0.5991 0.7763
C -0.9283 2.9109 -1.7360
C 0.2113 -4.0621 2.4242
C 3.3767 1.5307 -0.6563
N 2.8065 0.6435 -1.7179
C -4.3442 2.0049 -0.3268
H 0.6780 -1.3077 -1.7661
C -3.6064 3.2686 0.1441
H -3.9151 4.6866 -1.4210
H 1.5954 -3.3709 3.8928
C 2.0905 -1.6578 0.9773
H -4.2964 3.8750 0.7333
H -0.6337 -3.4800 2.8035
H -0.4237 2.6232 -2.6634
H 0.7549 -5.0373 0.5879
C 0.6887 0.3990 0.3552
O -0.0238 0.3616 1.3500
H 3.4483 0.5575 -2.4931
H -0.5505 -2.2781 0.3987
H 3.1531 -1.9138 1.0661
H 4.0219 0.3405 1.0665
H 4.4443 1.6955 -0.8071

O=C(N[C@H]1CCCCCN1)[C@@H]1C[C@]23CSCC[C@H]2CCC[C@@H]3N1, C18H31N3OS

Rotational constants (GHz): 0.415, 0.132, 0.117

54
O=C(N[C@H]1CCCCCN1)[C@@H]1C[C@]23CSCC[C@H]2CCC[C@@H]3N1
C 3.5400 0.8741 0.7766
C 3.4830 0.1821 -2.3202
S 2.8438 1.6520 -3.1536
N -3.0059 -1.6806 -1.1364
H -2.9751 -5.0990 -0.8171
H -4.4466 -4.1502 -0.8417
H -2.2182 0.5529 -0.9607
C 0.3041 1.9295 -1.0743
H -3.6931 -4.7945 1.4349
H 0.0639 2.7573 -1.7440
C -2.4746 -1.2185 0.1312
H 3.5672 3.6401 1.0514
H 2.9428 -1.2218 -0.7941
C -1.0607 0.7023 0.7099
H 3.6022 -0.5732 -3.0958
H -4.0093 -1.5443 -1.1665
H -4.1832 -0.5421 1.2207
C 2.2997 0.7007 -0.1026
H 0.5049 1.9342 1.9366
H -1.6011 -3.1770 -1.3196
H 3.8859 -0.1116 1.0959
C -4.1159 -2.6951 1.4352
H 0.1061 1.0087 -1.6203
H 1.4192 4.0382 0.1432
C -2.6830 -3.0759 -1.4261
H 4.1100 1.8508 2.6205
H 1.5874 -0.5736 -1.7016
C -3.3882 -4.1196 -0.5637
C -0.5360 2.0504 0.2266
H 2.4505 3.7274 2.4012
H -4.3871 -2.8432 2.4808
C 2.5368 -0.3060 -1.2337
H 2.4663 1.2460 2.5967
C 2.6570 2.6735 -1.6738
H 1.5303 0.2691 0.5449
H 4.4735 0.4035 -1.9199
C 1.7587 2.0588 -0.6056
H -1.4075 2.6831 0.0394
C 1.5742 3.0421 0.5762
O -0.6233 0.1442 1.7082
C 2.7431 3.1182 1.5446
C -3.3026 -3.8996 0.9482
H 3.6501 2.8875 -1.2751
N -2.0415 0.1661 -0.0485
H -2.8530 -1.1055 2.2113
H 4.3609 1.3248 0.2109
H -5.0590 -2.6865 0.8824
H -2.2599 -3.8133 1.2661
H -1.5803 -1.8050 0.3503
N 0.3281 2.6503 1.2382
C 3.2276 1.7425 1.9886
H 2.2308 3.6188 -2.0141
C -3.4305 -1.3285 1.3140
H -2.9127 -3.2644 -2.4756

O=C(N[C@H]1CCCCCN1)[C@@H]1C[C@@]23CSCC[C@H]2CCC[C@@H]3N1, C18H31N3OS

Rotational constants (GHz): 0.482, 0.121, 0.114

54
O=C(N[C@H]1CCCCCN1)[C@@H]1C[C@@]23CSCC[C@H]2CCC[C@@H]3N1
H -0.5181 2.2880 -1.5948
C 1.1295 -1.9675 -3.9594
C -0.1192 0.2381 -2.2178
H 3.4752 -0.7121 -4.6726
C 2.0115 0.9284 -1.6532
N 1.1861 1.4753 -0.5799
C 0.1411 -2.7499 -3.0755
H -3.5256 1.4486 5.2800
C -0.7645 -0.1268 3.3720
H 1.4099 2.4486 -0.4135
H -0.1970 0.6796 -3.2114
H 2.7075 -1.7900 -2.5872
C -3.7307 1.3181 3.1553
H 0.1633 0.4454 3.4588
C 4.0476 0.4117 -2.9126
H 2.1544 -1.4652 -0.3318
H 1.8884 1.5698 -2.5399
S 0.7303 -3.0434 -1.3819
H 2.4166 0.6407 -4.3574
H -0.4934 -1.1314 3.0380
H 0.5635 -1.3565 -4.6674
C -1.2342 1.0432 -0.0688
H -0.8270 -2.2582 -3.0399
H -4.3224 2.2334 3.1498
C -1.4235 -0.1901 4.7489
H -3.1724 -0.9715 5.7126
C 2.0445 -1.0951 -3.1158
C -0.1882 1.3567 -1.1286
C 3.4995 0.7450 -1.4967
N -0.7596 0.8724 1.1823
H 3.7188 -0.0552 -0.7890
H 1.7379 -2.6587 -4.5450
H 0.2411 0.9307 1.2937
N -2.3676 1.6717 2.7528
C -1.6207 0.5042 2.2804
H 4.8595 -0.3098 -2.8218
C -3.8037 0.6949 4.5393
H -4.1821 0.6332 2.4225
H -1.2965 0.7710 5.2485
H -0.9439 -0.4570 -2.0897
H 0.4638 -1.0347 -0.0737
C -2.9155 -0.5306 4.7482
H -0.0264 -3.7522 -3.4665
H -2.4421 2.3013 1.9647
H -2.3296 -0.2373 1.8896
C 1.2767 -0.3704 -1.9926
H 3.9737 1.6484 -1.1120
H -4.8452 0.4256 4.7301
O -2.4183 0.9654 -0.3625
H -0.8797 -0.9255 5.3436
C 1.1851 -1.3554 -0.8198
C 2.9784 -0.1609 -3.8720
H -3.1347 -1.2939 3.9953
H 4.4777 1.3102 -3.3559